Calculated bond lengths and angles (isolated molecules, atoms numbered as in the SMILES, hydrogens last)

CC/C=C/C=N/Br:

| bond | length (Å) |
| --- | --- |
| C1-C2 | 1.519 |
| C2-C3 | 1.495 |
| C3=C4 | 1.339 |
| C4-C5 | 1.453 |
| C5=N6 | 1.281 |
| N6-Br7 | 1.889 |
| C1-H8 | 1.089 |
| C1-H9 | 1.088 |
| C1-H10 | 1.089 |
| C2-H11 | 1.093 |
| C2-H12 | 1.093 |
| C3-H13 | 1.086 |
| C4-H14 | 1.081 |
| C5-H15 | 1.089 |

| angle | value (degrees) |
| --- | --- |
| C1-C2-C3 | 115.1 |
| C2-C3-C4 | 125.8 |
| C3-C4-C5 | 121.0 |
| C4-C5-N6 | 118.7 |
| C5-N6-Br7 | 112.9 |

CC/C=C/C=N\Br:

| bond | length (Å) |
| --- | --- |
| C1-C2 | 1.519 |
| C2-C3 | 1.494 |
| C3=C4 | 1.340 |
| C4-C5 | 1.451 |
| C5=N6 | 1.281 |
| N6-Br7 | 1.899 |
| C1-H8 | 1.089 |
| C1-H9 | 1.088 |
| C1-H10 | 1.089 |
| C2-H11 | 1.094 |
| C2-H12 | 1.094 |
| C3-H13 | 1.086 |
| C4-H14 | 1.080 |
| C5-H15 | 1.090 |

| angle | value (degrees) |
| --- | --- |
| C1-C2-C3 | 115.1 |
| C2-C3-C4 | 125.7 |
| C3-C4-C5 | 120.3 |
| C4-C5-N6 | 131.5 |
| C5-N6-Br7 | 115.3 |

CC/C=C\C=N/Br:

| bond | length (Å) |
| --- | --- |
| C1-C2 | 1.528 |
| C2-C3 | 1.495 |
| C3=C4 | 1.343 |
| C4-C5 | 1.452 |
| C5=N6 | 1.283 |
| N6-Br7 | 1.899 |
| C1-H8 | 1.089 |
| C1-H9 | 1.089 |
| C1-H10 | 1.089 |
| C2-H11 | 1.092 |
| C2-H12 | 1.088 |
| C3-H13 | 1.085 |
| C4-H14 | 1.080 |
| C5-H15 | 1.087 |

| angle | value (degrees) |
| --- | --- |
| C1-C2-C3 | 111.2 |
| C2-C3-C4 | 128.3 |
| C3-C4-C5 | 123.9 |
| C4-C5-N6 | 130.9 |
| C5-N6-Br7 | 115.8 |